**Tautomers, calculated (gas phase, 298.15 K, ±0.5 kcal/mol)**

tautomer A: tautomer B | ΔH (A to B) (kcal/mol) | ΔG (A to B) (kcal/mol) | B at equilibrium (%)
- CC(C)C1CC(=CO)C(=O)O1: CC(C)C1CC(C=O)C(=O)O1 | 0.9 | 0.1 | 47
- CC(C)C1CC(C=O)=C(O)O1: CC(C)C1CC(C=O)C(=O)O1 | -7.8 | -8.6 | >99
- CC(C)C1=C(O)OC(C=O)C1: CC(C)C1CC(C=O)OC1=O | -23.1 | -22.6 | >99
- CC(C)C1CC(=CO)OC1=O: CC(C)C1CC(C=O)OC1=O | -5.2 | -5.7 | >99
- CC(C)C1=C(O)OC(=CO)C1: CC(C)C1CC(C=O)OC1=O | -29.4 | -28.7 | >99
- CC(C)C1=C(O)OC(CN)C1: CC(C)C1CC(CN)OC1=O | -25.0 | -24.3 | >99